Isomers, calculated (isolated molecules, 298.15 K, machine-learned potential, ±1.7 kJ/mol)

**C9H9FN2**

isomer	enthalpy above the lowest of these (kJ/mol)
CCc1ccc2nc(F)[nH]c2c1	10.3
CCc1nc2ccc(F)cc2[nH]1	0.0

**C14H25BN2O3**

isomer	enthalpy above the lowest of these (kJ/mol)
O=C(N[C@@H]1C[C@@H]2CC[C@@H]2C1)NC1(B(O)O)CCCCC1	10.2
O=C(N[C@H]1C[C@@H]2CC[C@@H]2C1)NC1(B(O)O)CCCCC1	0.0